Calculated proton affinity by substituent (isolated molecules, 298.15 K, ±0.03 eV)

substituent,molecule,product,proton affinity (eV)
H,COC(=O)C(C)C#N,COC(=O)C(C)C#[NH+],8.255
acetamido,COC(=O)C(C#N)CNC(C)=O,COC(=O)C(C#[NH+])CNC(C)=O,8.273
ethynyl,C#CCC(C#N)C(=O)OC,C#CCC(C#[NH+])C(=O)OC,8.278
4-fluorophenyl,COC(=O)C(C#N)Cc1ccc(F)cc1,COC(=O)C(C#[NH+])Cc1ccc(F)cc1,8.303
methoxy,COCC(C#N)C(=O)OC,COCC(C#[NH+])C(=O)OC,8.382
2-furyl,COC(=O)C(C#N)Cc1ccco1,COC(=O)C(C#[NH+])Cc1ccco1,8.411
hydroxymethyl,COC(=O)C(C#N)CCO,COC(=O)C(C#[NH+])CCO,8.508